## Calculated geometry (isolated molecules, Å, at the energy minimum)

51
C17H29ClN4
C 0.73 2.19 -2.23
C 1.25 0.17 3.89
C -0.64 -2.26 -0.78
H -0.28 0.30 5.45
H -3.12 0.81 2.82
H 3.21 -0.35 -0.09
C 2.14 -0.01 1.65
H 2.70 1.47 -1.73
N 1.25 0.38 -0.62
C 1.73 1.64 -1.23
H -0.35 -0.99 1.72
H 2.11 0.72 4.25
Cl -0.55 3.42 2.26
H -0.73 -3.79 -2.24
C -1.10 0.24 3.42
C -0.49 -1.22 -3.63
H -2.38 2.42 1.18
H 0.36 -1.86 -3.88
H -1.20 -1.38 -0.44
H 1.90 2.35 -0.42
C -0.06 0.69 4.45
H -2.47 -1.37 -2.86
H 1.38 -2.15 -0.39
H -0.37 1.51 -3.96
H -0.19 2.47 -1.71
C -1.36 -2.95 -1.93
H 3.03 -0.27 2.21
H 1.97 -0.73 -2.25
N -0.96 0.91 1.16
C 1.03 -0.64 -1.67
N 1.08 0.37 2.46
H -2.30 -3.38 -1.56
H -2.34 2.01 3.87
H -0.93 0.11 -2.01
H -0.03 1.77 4.50
H -0.60 -2.95 0.07
H -0.79 -0.73 -4.55
C 2.24 -0.05 0.32
C -0.06 -0.15 -2.62
H 1.14 3.09 -2.68
H 1.29 0.94 -3.90
C -1.66 -2.06 -3.12
H -1.57 -0.70 3.72
C 0.40 1.14 -3.29
H -2.04 -2.68 -3.94
H 1.39 -0.89 4.14
N 0.74 -1.95 -1.15
C -1.64 1.95 1.81
H -0.41 1.09 0.33
C -0.31 0.04 2.10
C -2.17 1.29 3.07

Structure: Cl[C@@H]1C[C@@H]2CCN(/C=C\N3CCC[C@H]4CCCCN[C@@H]43)[C@@H]2N1

16
C6H4O6
O -0.91 2.02 -3.01
O 0.86 -2.29 1.01
O 1.28 -3.33 1.91
H 1.18 -2.87 2.77
O 0.06 -0.29 -0.50
O -0.15 -0.10 -3.14
H -0.39 1.54 2.18
C -0.63 1.80 -0.05
C 0.09 -0.10 0.84
C -0.38 0.88 -1.03
C 0.52 -1.19 1.70
H -0.98 2.80 -0.21
C -0.32 1.15 1.18
O 0.58 -1.13 2.91
C -0.51 1.01 -2.48
H -0.28 0.09 -4.08

Structure: O=C(O)c1ccc(C(=O)OO)o1

24
C9H8ClN5O
H -2.37 -2.17 2.11
C -0.83 -0.47 -0.29
C 2.32 1.61 -0.34
C -0.63 -1.14 -1.53
C 0.43 -0.83 -2.33
H -0.70 1.26 3.29
C -0.30 1.36 1.32
N -0.35 0.72 2.52
C -2.02 -0.89 0.54
N 3.29 1.85 -1.17
H -1.12 -2.62 1.17
N 2.40 0.42 -2.74
Cl 2.53 2.28 1.22
H -0.45 -0.28 2.54
O -0.54 2.54 1.16
H -1.35 -1.88 -1.84
H 0.59 -1.29 -3.29
N -1.57 -1.82 1.59
C 1.20 0.78 -0.66
C 1.36 0.14 -1.90
C 0.05 0.50 0.14
H -2.77 -1.33 -0.12
H -2.47 -0.03 1.02
N 3.29 1.28 -2.41

Structure: NCc1ccc2nnnc(Cl)c2c1C(N)=O

27
C11H14O2
O 3.73 0.45 1.02
C -2.39 -1.42 -3.47
H -1.72 -1.67 -4.29
C 2.39 0.35 0.79
H 1.66 0.80 2.77
C -1.78 -0.02 -0.20
C 0.07 0.42 1.41
H -2.60 1.41 1.19
H 5.21 0.83 2.32
C 4.13 0.79 2.33
H -2.88 -2.33 -3.12
H 2.78 -0.12 -1.25
H -3.38 -0.49 -1.49
H 3.73 1.76 2.62
C 1.41 0.54 1.76
H -2.68 -0.26 1.75
O -1.59 -0.86 -2.45
H -0.67 0.58 2.18
C 2.01 0.03 -0.51
H -3.78 0.30 0.49
H 3.80 0.04 3.05
H 0.41 -0.34 -1.86
H -3.13 -0.71 -3.82
C -0.34 0.09 0.11
C -2.30 -0.45 -1.36
C 0.68 -0.10 -0.85
C -2.76 0.38 0.86

Structure: CO/C=C(/C)c1ccc(OC)cc1

18
C5H8O4S
O 0.75 -0.81 1.32
H 1.93 -1.42 2.84
C 0.30 0.23 0.62
H -1.97 0.57 -1.95
C 1.65 -0.48 2.39
H 0.16 -1.85 -3.15
O -0.45 -1.54 -2.47
C 0.29 -0.82 -1.60
H -0.75 1.73 -1.41
H -1.25 -1.01 -0.15
S -2.64 1.58 0.06
H 1.16 0.17 3.11
O 1.47 -0.66 -1.71
H -1.76 2.20 0.86
O 0.57 1.38 0.87
C -0.59 -0.23 -0.51
H 2.52 0.03 1.98
C -1.41 0.93 -1.09

Structure: COC(=O)[C@@H](CS)C(=O)O

27
C7H15NO4
H -0.44 2.47 0.12
C -0.93 1.09 2.23
H -2.60 0.12 3.22
C -1.11 1.66 -0.15
H 1.85 -0.56 -2.11
C 1.12 -3.02 -2.31
C 1.50 -1.02 -1.18
H 0.36 -3.78 -2.48
H 0.91 1.83 -1.88
H -2.56 0.70 1.08
H 1.40 -2.58 -3.27
O 0.57 -2.05 -1.45
C -1.62 0.52 3.44
H 2.00 -3.49 -1.87
H 0.44 -0.50 0.59
O 0.21 1.53 2.30
H 2.37 -1.42 -0.64
H -0.99 -0.26 3.86
O 1.78 0.99 0.03
O 0.11 1.37 -2.17
H -1.03 -0.11 -1.40
H -1.71 1.31 4.18
H -1.94 2.07 -0.72
H 1.48 1.38 0.86
N -1.63 1.09 1.08
C -0.35 0.66 -1.04
C 0.81 0.00 -0.31

Structure: COC[C@@H](O)[C@H](O)CNC(C)=O